Bonds broken and formed (calculated, isolated molecules, 298.15 K, bond dissociation enthalpies in kJ/mol, ±2 kJ/mol)

C=COCOC(C)=O + N → C=CN + CC(=O)OCO: ΔH -17.6 kJ/mol
  broken: C-O in C=COCOC(C)=O 410.7, N-H in N 448.6
  formed: C-N in C=CN 427.3, O-H in CC(=O)OCO 449.6